**Calculated conformers of CC(C)c1coc(N)c1 (isolated molecules, atoms numbered as in the SMILES, hydrogens last, machine-learned potential, ±0.4 kJ/mol)**

{"conformer": "1", "shape": "C1-C2-C4-C5 -119°; O6-C7-N8-H18 158°", "energy_above_the_lowest_kj_per_mol": 0.00}
{"conformer": "2", "shape": "C1-C2-C4-C5 61°; O6-C7-N8-H18 160°", "energy_above_the_lowest_kj_per_mol": 6.17}